Computed reaction thermochemistry (gas phase, 298.15 K, ±3 kJ/mol)

| reaction | ΔH (kJ/mol) |
| --- | --- |
| COC(=O)C1CC(=O)N(C(C)C)CC1Cl + Cl → COC(=O)C1CCN(C(C)C)C(=O)C1 + ClCl | 125.0 |
| CC1CCN(C(C)C)C(=O)C1 + COC=O → COC(=O)C1CCN(C(C)C)C(=O)C1 + C | -32.7 |
| ON1CCN(c2ccccc2)C(Cl)C1 + Cl → ON1CCN(c2ccccc2)CC1 + ClCl | 124.5 |
| ON1CCN(c2ccccc2Cl)CC1 + Cl → ON1CCN(c2ccccc2)CC1 + ClCl | 124.3 |
| COc1nc2c(C(=O)O)c(S(N)(=O)=O)ncc2[nH]1 + NCC(=O)O → COc1nc2c(C(=O)NCC(=O)O)c(S(N)(=O)=O)ncc2[nH]1 + O | -44.1 |
| COc1nc2c(C(=O)NC(Cl)C(=O)O)c(S(N)(=O)=O)ncc2[nH]1 + Cl → COc1nc2c(C(=O)NCC(=O)O)c(S(N)(=O)=O)ncc2[nH]1 + ClCl | 105.5 |
| Cc1cccc(C(=O)NCS)c1 + NC=O → NC(=O)c1cccc(C(=O)NCS)c1 + C | -34.3 |
| Cc1cccc(C(N)=O)c1 + O=CNCS → NC(=O)c1cccc(C(=O)NCS)c1 + C | -38.3 |